Reaction energies, computed (gas phase, 298.15 K, machine-learned potential, ±1 kcal/mol)

reaction,type,reaction enthalpy (kcal/mol)
CC(C)(C)N(C1OC(Br)(NO)C(NN)CS1=O)C(F)(F)F + O → CC(C)(C)N(C1OC(Br)(NO)C(NN)CS1)C(F)(F)F + OO,reverse of the oxidation of the sulfur atom with hydrogen peroxide,46.6
CC(C)(C)N(C1OC(Cl)(NO)C(NN)CS1)C(F)(F)F + Br → CC(C)(C)N(C1OC(Br)(NO)C(NN)CS1)C(F)(F)F + Cl,reverse of the exchange of bromine for chlorine,-2.7
CC(C)(C)N(C1OC(Br)(NO)C(NN)C(Cl)S1)C(F)(F)F + Cl → CC(C)(C)N(C1OC(Br)(NO)C(NN)CS1)C(F)(F)F + ClCl,reverse of the chlorination of a saturated carbon,24.2
CC(C)(C)N(C(F)(F)F)C1(Cl)OC(Br)(NO)C(NN)CS1 + Cl → CC(C)(C)N(C1OC(Br)(NO)C(NN)CS1)C(F)(F)F + ClCl,reverse of the chlorination of a saturated carbon,10.9
CC(C)(C)N(C1OC(N)(NO)C(NN)CS1)C(F)(F)F + Br → CC(C)(C)N(C1OC(Br)(NO)C(NN)CS1)C(F)(F)F + N,reverse of the exchange of bromine for amino,-1.2
CC(C)(C)N(C1OC(NO)=C(NN)CS1)C(F)(F)F + Br → CC(C)(C)N(C1OC(Br)(NO)C(NN)CS1)C(F)(F)F,reverse of the loss of hydrogen bromide,-18.2
CC + CC(C)N(C1OC(Br)(NO)C(NN)CS1)C(F)(F)F → CC(C)(C)N(C1OC(Br)(NO)C(NN)CS1)C(F)(F)F + C,reverse of the exchange of groups with methane,-5.2